Reaction enthalpies from bond strengths, computed (isolated molecules, 298.15 K, bond dissociation enthalpies in kcal/mol, ±0.6 kcal/mol)

CSc1ccc2c(C(=O)O)c[nH]c2c1 + hydrogen peroxide (OO) → CSc1ccc2c(O)c[nH]c2c1 + O=C(O)O
Broken: C-C in CSc1ccc2c(C(=O)O)c[nH]c2c1 116.4, O-O in hydrogen peroxide (OO) 50.1
Formed: C-O in CSc1ccc2c(O)c[nH]c2c1 112.8, C-O in O=C(O)O 111.2
ΔH = 166.5 - 224.0 = -57.5 kcal/mol

CC(C)c1cc(C(C)(C)C)no1 + water (O) → CC(O)c1cc(C(C)(C)C)no1 + methane (C)
Broken: C-C in CC(C)c1cc(C(C)(C)C)no1 76.3, O-H in water (O) 118.6
Formed: C-O in CC(O)c1cc(C(C)(C)C)no1 81.1, C-H in methane (C) 104.7
ΔH = 194.9 - 185.8 = 9.1 kcal/mol

COC(=O)c1cccc(C(=O)CC(C)C)c1 + hydrogen ([H][H]) → isobutane (CC(C)C) + COC(=O)c1cccc(C=O)c1
Broken: C-C in COC(=O)c1cccc(C(=O)CC(C)C)c1 85.1, H-H in hydrogen ([H][H]) 104.1
Formed: C-H in isobutane (CC(C)C) 101.8, C-H in COC(=O)c1cccc(C=O)c1 91.2
ΔH = 189.2 - 193.0 = -3.8 kcal/mol

COc1ccc(C(=O)CCC(=O)[SiH3])cc1 + hydrogen chloride (Cl) → COc1ccc(C(=O)CC(Cl)C(=O)[SiH3])cc1 + hydrogen ([H][H])
Broken: C-H in COc1ccc(C(=O)CCC(=O)[SiH3])cc1 91.1, Cl-H in hydrogen chloride (Cl) 103.0
Formed: C-Cl in COc1ccc(C(=O)CC(Cl)C(=O)[SiH3])cc1 74.2, H-H in hydrogen ([H][H]) 104.1
ΔH = 194.1 - 178.3 = 15.8 kcal/mol